Distorted molecules, calculated positions (Å), displacements from the relaxed shape (Å), forces (meV/Å, ±9) and work on the way back, half of force times distance (meV). Atoms in the order of the SMILES, hydrogens last

O=C(O)[C@H](NBr)c1ccc([N+](=O)[O-])cc1

atom x y z dx dy dz Fx Fy Fz work
O1 -1.683 -1.147 -2.509 0.105 -0.048 0.035 1206 1554 -574 -16
C2 -1.075 -0.065 -2.511 0.051 0.039 -0.097 -554 -5360 2634 246
O3 -1.641 1.043 -2.672 -0.076 -0.088 0.017 -318 5024 -782 216
C4 0.377 0.003 -1.854 0.084 0.095 0.012 -5143 -5893 2088 483
N5 1.030 -1.285 -2.038 0.004 0.036 0.124 -836 -3173 -1284 138
Br6 1.203 -1.508 -3.975 -0.078 -0.041 0.064 370 39 166 10
C7 0.315 0.073 -0.330 0.066 0.011 0.029 -1764 -702 -518 70
C8 1.157 1.058 0.215 0.072 0.073 -0.048 -7593 -9202 8993 825
C9 1.090 1.133 1.599 0.004 0.016 -0.046 -2494 -3093 548 42
C10 0.179 0.193 2.442 -0.062 -0.111 0.059 9759 11574 1272 907
N11 0.218 0.576 3.838 -0.012 0.137 -0.009 -788 -3004 2964 214
O12 0.990 1.402 4.403 0.023 0.122 0.062 -2048 -1707 -1920 187
O13 -0.544 -0.275 4.447 -0.030 0.021 -0.030 1624 2691 42 -3
C14 -0.554 -0.607 1.894 0.045 0.021 0.100 -4799 -6381 -6858 518
C15 -0.537 -0.784 0.468 0.054 -0.041 0.057 550 1548 -982 45
H16 -2.554 1.199 -2.959 -0.072 0.151 0.024 301 -1292 102 107
H17 0.854 0.738 -2.264 0.021 -0.008 0.035 3298 4130 -2199 20
H18 0.347 -2.228 -1.911 -0.056 -0.125 0.055 1657 3843 80 284
H19 1.621 1.686 -0.198 -0.120 0.082 0.136 6710 8475 -6624 506
H20 1.616 1.806 2.173 -0.104 -0.022 0.025 1148 1480 945 64
H21 -1.186 -1.277 2.311 0.053 -0.040 -0.101 -1848 -1490 1937 117
H22 -1.353 -1.468 0.080 -0.102 -0.014 0.148 1562 938 -33 89

Sum of the work: 5070 meV. Energy above the relaxed shape: 4930 meV

N#C[C@](O)(CO)[C@@H]1CO1

atom x y z dx dy dz Fx Fy Fz work
N1 0.002 0.102 -3.221 -0.012 -0.060 -0.052 425 -507 3906 89
C2 0.137 -0.042 -2.041 -0.011 -0.030 -0.008 -384 557 -3010 -6
C3 0.242 -0.208 -0.542 0.009 0.019 0.036 -392 -971 -1884 45
O4 1.595 -0.316 -0.209 0.014 0.020 -0.001 -326 -478 648 7
C5 -0.517 -1.543 -0.180 -0.012 -0.012 0.031 1137 257 -1609 33
O6 -0.136 -1.935 1.081 0.004 -0.018 -0.016 276 -653 672 -1
C7 -0.445 0.941 0.117 0.012 -0.005 0.011 -1029 266 -332 9
C8 0.319 1.922 0.842 0.020 -0.018 -0.014 300 542 645 6
O9 -0.380 0.861 1.543 0.042 -0.030 0.010 -98 246 -85 6
H10 1.570 -0.956 0.529 -0.026 0.015 0.010 365 238 -242 4
H11 -1.571 -1.390 -0.310 0.012 -0.001 0.007 -701 109 96 4
H12 -0.196 -2.332 -0.884 -0.012 -0.003 -0.010 -127 411 340 2
H13 -0.407 -1.249 1.683 0.001 -0.036 -0.016 -134 375 574 11
H14 -1.443 1.219 -0.309 -0.021 0.006 0.002 956 -309 446 11
H15 1.406 1.854 0.911 0.033 0.011 0.011 -438 -3 -199 8
H16 -0.137 2.896 0.986 -0.014 -0.029 -0.006 170 -83 33 0

Sum of the work: 229 meV. Energy above the relaxed shape: 230 meV

C#CC(=O)CC(=O)c1cccs1

atom x y z dx dy dz Fx Fy Fz work
C1 0.682 -0.352 3.578 -0.039 0.027 -0.001 2219 547 2321 37
C2 -0.072 -0.605 2.705 -0.011 0.020 0.010 -1542 -535 -1939 7
C3 -0.940 -0.922 1.603 0.009 0.020 0.013 -1127 -515 -1259 18
O4 -2.109 -0.578 1.561 -0.010 -0.016 -0.004 513 61 304 4
C5 -0.356 -1.763 0.436 -0.024 0.001 -0.041 2317 292 3364 97
C6 0.827 -1.045 -0.157 -0.008 -0.005 0.026 74 229 -1040 14
O7 1.963 -1.453 -0.025 -0.013 -0.024 0.017 -2 173 156 1
C8 0.510 0.144 -0.994 -0.002 0.002 -0.009 652 -727 567 4
C9 -0.717 0.680 -1.247 0.000 -0.028 -0.005 1138 1796 -1300 22
C10 -0.623 1.865 -2.080 -0.003 0.010 -0.018 1291 -946 524 11
C11 0.702 2.150 -2.396 0.025 0.018 0.012 -1161 -1576 918 23
S12 1.813 0.984 -1.742 0.030 -0.032 0.005 -729 662 -167 22
H13 1.411 -0.168 4.346 0.013 -0.016 -0.020 -421 -12 -316 -1
H14 -1.074 -1.967 -0.264 0.041 0.016 -0.018 -1911 -408 -1548 29
H15 0.057 -2.685 0.902 -0.011 0.002 0.008 -332 430 -447 0
H16 -1.607 0.297 -0.866 0.037 -0.024 -0.020 -1318 -527 541 23
H17 -1.462 2.436 -2.424 0.001 -0.011 -0.043 -145 160 -33 0
H18 1.037 2.919 -3.022 0.003 -0.023 -0.002 489 895 -646 9

Sum of the work: 320 meV. Energy above the relaxed shape: 315 meV

O=C(/C=C\c1cccs1)OCB(O)O

atom x y z dx dy dz Fx Fy Fz work
O1 -0.525 -0.346 2.861 0.044 0.017 -0.011 -84 323 279 1
C2 -0.061 -0.340 1.736 0.055 0.044 -0.006 -1270 -105 164 38
C3 1.021 -1.180 1.374 -0.016 0.030 -0.002 2606 -1092 -1109 36
C4 1.807 -1.252 0.257 0.048 -0.001 0.020 -2949 2335 -606 78
C5 1.762 -0.568 -1.059 0.018 -0.004 -0.021 -978 -92 2112 31
C6 2.702 -0.860 -1.977 -0.005 -0.018 0.014 -235 1393 -2205 27
C7 2.572 -0.090 -3.190 -0.007 -0.008 -0.017 -955 318 1403 10
C8 1.504 0.787 -3.104 -0.009 0.016 0.004 931 -1530 984 14
S9 0.655 0.656 -1.614 -0.014 0.002 0.016 555 -224 -302 7
O10 -0.588 0.323 0.722 0.026 -0.001 -0.012 -251 429 203 5
C11 -1.640 1.258 1.053 0.010 -0.040 0.016 -14 1976 -1783 54
B12 -3.071 0.666 1.409 0.005 -0.009 0.025 1487 -102 -125 -3
O13 -3.251 -0.286 2.313 0.011 0.001 -0.002 -905 -757 564 6
O14 -4.087 1.168 0.733 0.054 -0.027 0.017 -3311 175 -469 96
H15 1.335 -1.841 2.157 -0.008 0.022 -0.023 -67 -121 387 6
H16 2.564 -1.942 0.252 -0.012 0.023 -0.014 1723 -1646 291 31
H17 3.463 -1.559 -1.827 -0.017 0.018 -0.004 993 -975 275 18
H18 3.247 -0.145 -4.006 0.011 0.017 0.018 336 -70 -597 4
H19 1.159 1.463 -3.820 -0.016 -0.002 0.040 -371 876 -991 18
H20 -1.710 1.921 0.110 -0.010 0.015 -0.027 -6 -1192 1318 27
H21 -1.289 1.965 1.815 0.007 0.039 -0.042 71 -361 143 10
H22 -2.430 -0.505 2.733 -0.001 -0.021 -0.034 796 -248 540 7
H23 -4.981 0.800 1.010 -0.014 -0.018 -0.018 1897 688 -475 15

Sum of the work: 534 meV. Energy above the relaxed shape: 532 meV

C=CCCO/C=C/C(=O)OC

atom x y z dx dy dz Fx Fy Fz work
C1 3.852 -0.632 2.485 0.000 0.000 0.000 -19 -11 -7 0
C2 2.813 -1.185 1.861 0.000 0.000 0.000 7 -9 -7 0
C3 2.664 -1.240 0.373 0.000 0.000 0.000 27 0 -14 0
C4 1.416 -0.535 -0.115 0.000 0.000 0.000 -37 -32 7 0
O5 0.291 -1.257 0.386 0.000 0.000 0.000 139 -90 61 0
C6 -0.915 -0.784 0.064 0.000 0.000 0.000 -115 214 -145 0
C7 -1.200 0.310 -0.658 0.000 0.000 0.000 792 114 -48 0
C8 -2.613 0.627 -0.889 0.000 0.000 0.000 13303 8751 -5004 0
O9 -3.449 0.056 -0.562 0.114 0.077 -0.044 -14637 -10162 5842 1354
O10 -2.735 1.770 -1.593 0.000 0.000 0.000 310 1284 -794 0
C11 -4.087 2.146 -1.869 0.000 0.000 0.000 239 -55 80 0
H12 4.669 -0.190 1.931 0.000 0.000 0.000 14 8 -15 0
H13 3.916 -0.612 3.563 0.000 0.000 0.000 -5 2 19 0
H14 2.008 -1.622 2.441 0.000 0.000 0.000 -2 0 4 0
H15 2.619 -2.278 0.035 0.000 0.000 0.000 2 8 5 0
H16 3.531 -0.777 -0.104 0.000 0.000 0.000 -18 0 11 0
H17 1.370 -0.522 -1.207 0.000 0.000 0.000 2 9 1 0
H18 1.376 0.492 0.253 0.000 0.000 0.000 -2 19 1 0
H19 -1.713 -1.399 0.458 0.000 0.000 0.000 25 -17 13 0
H20 -0.457 0.969 -1.074 0.000 0.000 0.000 93 -38 23 0
H21 -4.637 2.290 -0.942 0.000 0.000 0.000 -37 27 -1 0
H22 -4.582 1.379 -2.458 0.000 0.000 0.000 -45 -8 -38 0
H23 -4.024 3.075 -2.424 0.000 0.000 0.000 -35 -15 5 0

Sum of the work: 1354 meV. Energy above the relaxed shape: 1145 meV

FC(F)C[SiH2][SiH3]

atom x y z dx dy dz Fx Fy Fz work
F1 1.688 -0.962 1.033 0.299 0.026 0.076 -4035 -1433 135 617
C2 0.168 -1.451 1.200 0.040 0.047 0.117 3146 -3417 -1743 119
F3 -0.197 -2.441 0.162 -0.149 -0.078 0.117 1615 1667 1469 99
C4 -0.736 -0.389 0.979 0.148 0.003 -0.041 -5764 4070 3289 488
Si5 -1.031 0.693 -0.686 -0.114 0.133 -0.069 5573 -7378 -352 796
Si6 1.187 1.262 -1.383 0.000 -0.061 -0.125 -3108 1082 493 64
H7 0.173 -2.132 2.097 0.064 -0.049 0.096 262 1508 -692 62
H8 -0.670 0.469 1.904 0.004 0.166 0.070 131 -2379 -2352 280
H9 -1.934 -0.937 1.304 -0.063 -0.119 0.099 3526 1531 -1022 253
H10 -1.546 -0.277 -1.710 -0.032 0.005 -0.038 -141 351 355 4
H11 -1.736 1.739 -0.681 0.077 0.021 -0.283 -3779 5140 769 200
H12 2.025 0.209 -1.637 -0.010 -0.008 0.101 1282 -1788 -1073 53
H13 1.725 1.870 -0.244 -0.122 -0.119 -0.128 731 1006 1304 188
H14 0.813 2.304 -2.345 -0.215 -0.007 0.002 561 40 -582 61

Sum of the work: 3284 meV. Energy above the relaxed shape: 3618 meV